## Acidities, computed (isolated molecules, 298.15 K, ±0.5 kcal/mol)

### Fc1ccc(S)o1

{"ion_formed": "Fc1ccc([S-])o1", "atom": "S", "deprotonation_enthalpy_kcal_per_mol": 333.8}

### N#CCc1ccc(Br)o1

{"ion_formed": "N#C[CH-]c1ccc(Br)o1", "atom": "C", "deprotonation_enthalpy_kcal_per_mol": 345.0}

### N#Cc1ccc(-c2ccc(S)o2)cc1

{"ion_formed": "N#Cc1ccc(-c2ccc([S-])o2)cc1", "atom": "S", "deprotonation_enthalpy_kcal_per_mol": 321.8}